Deprotonation enthalpies (computed, isolated molecules, 298.15 K, ±1.9 kJ/mol):

CCC(=O)NCS:

ion formed	atom	deprotonation enthalpy (kJ/mol)
CCC(=O)NC[S-]	S	1439.5
CCC(=O)[N-]CS	N	1469.5

CSC1CN(O)CCO1:

ion formed	atom	deprotonation enthalpy (kJ/mol)
CSC1CN([O-])CCO1	O	1543.8